Enthalpies of isomers (calculated, gas phase, 298.15 K, ±0.3 kcal/mol):

C9H16O3S:

isomer: relative enthalpy (kcal/mol)
- C[S@](=O)[C@H](O)CC(=O)CC1CCC1: 0.3
- C[S@](=O)[C@@H](O)CC(=O)CC1CCC1: 0.0

C3H8N6O:

- CNNc1nnnn1CO: 28.1
- CN(c1nn[nH]n1)[C@H](N)O: 0.0